Electron affinities of radicals (computed, isolated molecules, 298.15 K, ±2 kJ/mol)

radical: anion | electron affinity (kJ/mol)
CC(C)(C)C1CO[C](C(N)=O)C1: CC(C)(C)C1CO[C-](C(N)=O)C1 | 93.7
CC(C)(C)C1COC(C([NH])=O)C1: CC(C)(C)C1COC(C([NH-])=O)C1 | 290.7